Reaction energies, computed (gas phase, 298.15 K, ±1 kcal/mol):

reaction: reaction enthalpy (kcal/mol)
CC(C)(C)c1c[nH]c2cc(C(=O)O)c([N+](=O)[O-])cc12 + O = CC(C)(C)c1c[nH]c2cc(C(=O)O)ccc12 + O[N+](=O)[O-]: 24.2
CC(C)(C)c1c(Cl)[nH]c2cc(C(=O)O)ccc12 + Cl = CC(C)(C)c1c[nH]c2cc(C(=O)O)ccc12 + ClCl: 24.9